Computed conformers (gas phase, atoms numbered as in the SMILES, hydrogens last, ±0.4 kJ/mol):

**CC(=O)C/C=C\C=C\[C@@H]1CO1**

conformer	shape	relative energy (kJ/mol)
1	C1-C2-C4-C5 71°; C2-C4-C5-C6 76°; C5-C6-C7-C8 180°; C7-C8-C9-C10 -152°	0.0
2	C1-C2-C4-C5 -68°; C2-C4-C5-C6 -76°; C5-C6-C7-C8 -179°; C7-C8-C9-C10 -150°	0.5
3	C1-C2-C4-C5 -82°; C2-C4-C5-C6 105°; C5-C6-C7-C8 -178°; C7-C8-C9-C10 68°	1.0
4	C1-C2-C4-C5 82°; C2-C4-C5-C6 -102°; C5-C6-C7-C8 178°; C7-C8-C9-C10 69°	1.1
5	C1-C2-C4-C5 -57°; C2-C4-C5-C6 -97°; C5-C6-C7-C8 179°; C7-C8-C9-C10 64°	5.0

**CC[C@@]12NCNC[C@@]1(OC)CC[C@@](C)(C(=O)O)CN2**

conformer	shape	relative energy (kJ/mol)
1	C1-C2-C3-N4 53°; C7-C8-O9-C10 47°; C12-C13-C15-O16 156°; C13-C15-O17-H41 -176°; C2 on C3 axial; N19 on C3 equatorial; O9 on C8 axial; C11 on C8 equatorial	0.0
2	C1-C2-C3-N4 57°; C7-C8-O9-C10 54°; C12-C13-C15-O16 104°; C13-C15-O17-H41 178°; C2 on C3 axial; N19 on C3 equatorial; O9 on C8 axial; C11 on C8 equatorial	5.3
3	C1-C2-C3-N4 57°; C7-C8-O9-C10 43°; C12-C13-C15-O16 113°; C13-C15-O17-H41 180°; C2 on C3 axial; N19 on C3 equatorial; O9 on C8 axial; C11 on C8 equatorial	10.8
4	C1-C2-C3-N4 56°; C7-C8-O9-C10 44°; C12-C13-C15-O16 -118°; C13-C15-O17-H41 -179°; C2 on C3 axial; N19 on C3 equatorial; O9 on C8 axial; C11 on C8 equatorial	12.2
5	C1-C2-C3-N4 61°; C7-C8-O9-C10 54°; C12-C13-C15-O16 102°; C13-C15-O17-H41 -6°; C2 on C3 axial; N19 on C3 equatorial; O9 on C8 axial; C11 on C8 equatorial	15.1

**CC[C@@]12NCNC[C@@]1(OC)CC[C@](C)(C(=O)O)CN2**

conformer	shape	relative energy (kJ/mol)
1	C1-C2-C3-N4 54°; C7-C8-O9-C10 61°; C12-C13-C15-O16 118°; C13-C15-O17-H41 -179°; C2 on C3 axial; N19 on C3 equatorial; O9 on C8 axial; C11 on C8 equatorial	0.0
2	C1-C2-C3-N4 55°; C7-C8-O9-C10 49°; C12-C13-C15-O16 19°; C13-C15-O17-H41 -177°; C2 on C3 axial; N19 on C3 equatorial; O9 on C8 axial; C11 on C8 equatorial	1.0
3	C1-C2-C3-N4 54°; C7-C8-O9-C10 49°; C12-C13-C15-O16 -93°; C13-C15-O17-H41 -176°; C2 on C3 axial; N19 on C3 equatorial; O9 on C8 axial; C11 on C8 equatorial	11.0
4	C1-C2-C3-N4 53°; C7-C8-O9-C10 48°; C12-C13-C15-O16 18°; C13-C15-O17-H41 -175°; C2 on C3 axial; N19 on C3 equatorial; O9 on C8 axial; C11 on C8 equatorial	16.3
5	C1-C2-C3-N4 52°; C7-C8-O9-C10 47°; C12-C13-C15-O16 -8°; C13-C15-O17-H41 178°; C2 on C3 axial; N19 on C3 equatorial; O9 on C8 axial; C11 on C8 equatorial	22.9

**NC(=O)CNC(=O)OCC(F)(F)F**

conformer	shape	relative energy (kJ/mol)
1	H14-N1-C2-O3 -176°; N1-C2-C4-N5 -68°; C2-C4-N5-C6 82°; C4-N5-C6-O7 3°; N5-C6-O8-C9 175°; hydrogen bond N1-H···O7 2.10 Å	0.0
2	H14-N1-C2-O3 180°; N1-C2-C4-N5 63°; C2-C4-N5-C6 -82°; C4-N5-C6-O7 -1°; N5-C6-O8-C9 -175°; hydrogen bond N1-H···O7 2.09 Å	0.0
3	H14-N1-C2-O3 -177°; N1-C2-C4-N5 -178°; C2-C4-N5-C6 -177°; C4-N5-C6-O7 -1°; N5-C6-O8-C9 176°	1.5
4	H14-N1-C2-O3 1°; N1-C2-C4-N5 179°; C2-C4-N5-C6 -179°; C4-N5-C6-O7 0°; N5-C6-O8-C9 -180°	2.5
5	H14-N1-C2-O3 175°; N1-C2-C4-N5 179°; C2-C4-N5-C6 -179°; C4-N5-C6-O7 -180°; N5-C6-O8-C9 -180°	7.6

**C=C[C@@H]1CC[C@@](C(N)=O)(C(=O)N(C)c2nnns2)OC1**

conformer	shape	relative energy (kJ/mol)
1	C1-C2-C3-C4 122°; C5-C6-C7-N8 57°; C6-C7-N8-H29 11°; C5-C6-C10-O11 -21°; C6-C10-N12-C13 7°; C2 on C3 equatorial; C7 on C6 axial; C10 on C6 equatorial	0.0
2	C1-C2-C3-C4 -123°; C5-C6-C7-N8 -158°; C6-C7-N8-H29 -9°; C5-C6-C10-O11 -106°; C6-C10-N12-C13 0°; C2 on C3 equatorial; C7 on C6 axial; C10 on C6 equatorial	1.6
3	C1-C2-C3-C4 -120°; C5-C6-C7-N8 -95°; C6-C7-N8-H29 -178°; C5-C6-C10-O11 2°; C6-C10-N12-C13 7°	5.0
4	C1-C2-C3-C4 -117°; C5-C6-C7-N8 78°; C6-C7-N8-H29 -8°; C5-C6-C10-O11 -16°; C6-C10-N12-C13 9°	16.9
5	C1-C2-C3-C4 2°; C5-C6-C7-N8 -168°; C6-C7-N8-H29 174°; C5-C6-C10-O11 113°; C6-C10-N12-C13 -3°	24.3